Bond strengths, calculated (gas phase, 298.15 K, some bonds left out, machine-learned potential, ±0.4 kcal/mol):

**O=C(O)CCN[N+](=O)[O-]**

{"bond": "C-O", "radicals_formed": "O=[C]CCN[N+](=O)[O-] + [OH]", "bond_dissociation_enthalpy_kcal_per_mol": 109.7}
{"bond": "C-C", "radicals_formed": "O=[C]O + [CH2]CN[N+](=O)[O-]", "bond_dissociation_enthalpy_kcal_per_mol": 94.5}
{"bond": "C-C", "radicals_formed": "[CH2]C(=O)O + [CH2]N[N+](=O)[O-]", "bond_dissociation_enthalpy_kcal_per_mol": 81.4}
{"bond": "C-N", "radicals_formed": "[CH2]CC(=O)O + [NH][N+](=O)[O-]", "bond_dissociation_enthalpy_kcal_per_mol": 91.8}
{"bond": "O-H", "radicals_formed": "[O]C(=O)CCN[N+](=O)[O-] + [H]", "bond_dissociation_enthalpy_kcal_per_mol": 110.9}
{"bond": "C-H", "radicals_formed": "O=C(O)[CH]CN[N+](=O)[O-] + [H]", "bond_dissociation_enthalpy_kcal_per_mol": 95.7}
{"bond": "C-H", "radicals_formed": "O=C(O)C[CH]N[N+](=O)[O-] + [H]", "bond_dissociation_enthalpy_kcal_per_mol": 93.9}
{"bond": "N-H", "radicals_formed": "O=C(O)CC[N][N+](=O)[O-] + [H]", "bond_dissociation_enthalpy_kcal_per_mol": 102.0}
{"bond": "N-N", "radicals_formed": "[NH]CCC(=O)O + O=[N+][O-]", "bond_dissociation_enthalpy_kcal_per_mol": 51.2}

**O=CCCC1CO1**

{"bond": "C-C", "radicals_formed": "[CH]=O + [CH2]CC1CO1", "bond_dissociation_enthalpy_kcal_per_mol": 84.5}
{"bond": "C-C", "radicals_formed": "[CH2]C=O + [CH2]C1CO1", "bond_dissociation_enthalpy_kcal_per_mol": 81.3}
{"bond": "C-C", "radicals_formed": "[CH2]CC=O + [CH]1CO1", "bond_dissociation_enthalpy_kcal_per_mol": 96.6}
{"bond": "C-H", "radicals_formed": "O=[C]CCC1CO1 + [H]", "bond_dissociation_enthalpy_kcal_per_mol": 89.7}
{"bond": "C-H", "radicals_formed": "O=C[CH]CC1CO1 + [H]", "bond_dissociation_enthalpy_kcal_per_mol": 91.4}
{"bond": "C-H", "radicals_formed": "O=CC[CH]C1CO1 + [H]", "bond_dissociation_enthalpy_kcal_per_mol": 97.8}
{"bond": "C-H", "radicals_formed": "O=CCC[C]1CO1 + [H]", "bond_dissociation_enthalpy_kcal_per_mol": 102.9}
{"bond": "C-H", "radicals_formed": "O=CCCC1[CH]O1 + [H]", "bond_dissociation_enthalpy_kcal_per_mol": 103.7}

**O=CCCC=O**

{"bond": "C-C", "radicals_formed": "[CH]=O + [CH2]CC=O", "bond_dissociation_enthalpy_kcal_per_mol": 84.4}
{"bond": "C-C", "radicals_formed": "[CH2]C=O + [CH2]C=O", "bond_dissociation_enthalpy_kcal_per_mol": 77.1}
{"bond": "C-H", "radicals_formed": "O=[C]CCC=O + [H]", "bond_dissociation_enthalpy_kcal_per_mol": 90.2}
{"bond": "C-H", "radicals_formed": "O=C[CH]CC=O + [H]", "bond_dissociation_enthalpy_kcal_per_mol": 92.1}

**O=CCCCC(=O)O**

{"bond": "C-C", "radicals_formed": "[CH]=O + [CH2]CCC(=O)O", "bond_dissociation_enthalpy_kcal_per_mol": 84.6}
{"bond": "C-C", "radicals_formed": "[CH2]C=O + [CH2]CC(=O)O", "bond_dissociation_enthalpy_kcal_per_mol": 83.6}
{"bond": "C-C", "radicals_formed": "[CH2]CC=O + [CH2]C(=O)O", "bond_dissociation_enthalpy_kcal_per_mol": 86.7}
{"bond": "C-C", "radicals_formed": "[CH2]CCC=O + O=[C]O", "bond_dissociation_enthalpy_kcal_per_mol": 93.9}
{"bond": "C-O", "radicals_formed": "O=[C]CCCC=O + [OH]", "bond_dissociation_enthalpy_kcal_per_mol": 109.6}
{"bond": "C-H", "radicals_formed": "O=[C]CCCC(=O)O + [H]", "bond_dissociation_enthalpy_kcal_per_mol": 89.5}
{"bond": "C-H", "radicals_formed": "O=C[CH]CCC(=O)O + [H]", "bond_dissociation_enthalpy_kcal_per_mol": 91.1}
{"bond": "C-H", "radicals_formed": "O=CC[CH]CC(=O)O + [H]", "bond_dissociation_enthalpy_kcal_per_mol": 100.3}
{"bond": "C-H", "radicals_formed": "O=CCC[CH]C(=O)O + [H]", "bond_dissociation_enthalpy_kcal_per_mol": 94.3}
{"bond": "O-H", "radicals_formed": "[O]C(=O)CCCC=O + [H]", "bond_dissociation_enthalpy_kcal_per_mol": 110.0}

**O=CCCCCO**

{"bond": "C-C", "radicals_formed": "[CH]=O + [CH2]CCCO", "bond_dissociation_enthalpy_kcal_per_mol": 84.0}
{"bond": "C-C", "radicals_formed": "[CH2]C=O + [CH2]CCO", "bond_dissociation_enthalpy_kcal_per_mol": 82.8}
{"bond": "C-C", "radicals_formed": "[CH2]CC=O + [CH2]CO", "bond_dissociation_enthalpy_kcal_per_mol": 89.3}
{"bond": "C-C", "radicals_formed": "[CH2]CCC=O + [CH2]O", "bond_dissociation_enthalpy_kcal_per_mol": 86.4}
{"bond": "C-O", "radicals_formed": "[CH2]CCCC=O + [OH]", "bond_dissociation_enthalpy_kcal_per_mol": 94.3}
{"bond": "C-H", "radicals_formed": "O=[C]CCCCO + [H]", "bond_dissociation_enthalpy_kcal_per_mol": 88.5}
{"bond": "C-H", "radicals_formed": "O=C[CH]CCCO + [H]", "bond_dissociation_enthalpy_kcal_per_mol": 87.4}
{"bond": "C-H", "radicals_formed": "O=CC[CH]CCO + [H]", "bond_dissociation_enthalpy_kcal_per_mol": 96.8}
{"bond": "C-H", "radicals_formed": "O=CCC[CH]CO + [H]", "bond_dissociation_enthalpy_kcal_per_mol": 98.8}
{"bond": "C-H", "radicals_formed": "O=CCCC[CH]O + [H]", "bond_dissociation_enthalpy_kcal_per_mol": 93.1}
{"bond": "O-H", "radicals_formed": "[O]CCCCC=O + [H]", "bond_dissociation_enthalpy_kcal_per_mol": 104.4}

**O=NOCCBr**

{"bond": "N-O", "radicals_formed": "[N]=O + [O]CCBr", "bond_dissociation_enthalpy_kcal_per_mol": 41.0}
{"bond": "C-O", "radicals_formed": "[O]N=O + [CH2]CBr", "bond_dissociation_enthalpy_kcal_per_mol": 56.8}
{"bond": "C-C", "radicals_formed": "[CH2]ON=O + [CH2]Br", "bond_dissociation_enthalpy_kcal_per_mol": 87.0}
{"bond": "C-Br", "radicals_formed": "[CH2]CON=O + [Br]", "bond_dissociation_enthalpy_kcal_per_mol": 70.8}
{"bond": "C-H", "radicals_formed": "O=NO[CH]CBr + [H]", "bond_dissociation_enthalpy_kcal_per_mol": 93.1}
{"bond": "C-H", "radicals_formed": "O=NOC[CH]Br + [H]", "bond_dissociation_enthalpy_kcal_per_mol": 99.3}

**O=[N+]([O-])OCCBr**

{"bond": "C-O", "radicals_formed": "[O][N+](=O)[O-] + [CH2]CBr", "bond_dissociation_enthalpy_kcal_per_mol": 79.2}
{"bond": "C-C", "radicals_formed": "[CH2]O[N+](=O)[O-] + [CH2]Br", "bond_dissociation_enthalpy_kcal_per_mol": 88.7}
{"bond": "C-Br", "radicals_formed": "[CH2]CO[N+](=O)[O-] + [Br]", "bond_dissociation_enthalpy_kcal_per_mol": 70.0}
{"bond": "C-H", "radicals_formed": "O=[N+]([O-])OC[CH]Br + [H]", "bond_dissociation_enthalpy_kcal_per_mol": 98.7}
{"bond": "N-O", "radicals_formed": "O=[N+][O-] + [O]CCBr", "bond_dissociation_enthalpy_kcal_per_mol": 40.2}

**OB(O)CCBr**

{"bond": "B-O", "radicals_formed": "[OH] + O[B]CCBr", "bond_dissociation_enthalpy_kcal_per_mol": 150.0}
{"bond": "C-B", "radicals_formed": "O[B]O + [CH2]CBr", "bond_dissociation_enthalpy_kcal_per_mol": 102.1}
{"bond": "C-C", "radicals_formed": "[CH2]B(O)O + [CH2]Br", "bond_dissociation_enthalpy_kcal_per_mol": 86.2}
{"bond": "C-Br", "radicals_formed": "[CH2]CB(O)O + [Br]", "bond_dissociation_enthalpy_kcal_per_mol": 70.8}
{"bond": "O-H", "radicals_formed": "[O]B(O)CCBr + [H]", "bond_dissociation_enthalpy_kcal_per_mol": 115.4}
{"bond": "C-H", "radicals_formed": "OB(O)[CH]CBr + [H]", "bond_dissociation_enthalpy_kcal_per_mol": 94.6}
{"bond": "C-H", "radicals_formed": "OB(O)C[CH]Br + [H]", "bond_dissociation_enthalpy_kcal_per_mol": 97.9}